# Geometry of CC(=O)NC=C=CCCN, C7H12N2O, calculated (gas phase, Å, at the energy minimum)

22
C7H12N2O
H 1.03 0.22 -0.40
C -2.43 -1.21 0.53
H -1.13 -0.19 -2.38
H 4.10 1.43 -0.75
H 0.85 0.80 2.51
H -1.01 -2.68 1.43
C -1.17 -1.62 1.25
O 2.81 1.94 1.59
N 1.39 0.56 0.49
C -0.24 -0.76 1.56
H -3.25 -1.89 0.76
H -1.57 0.72 -1.12
H -1.83 -2.18 -1.30
C 0.64 0.21 1.62
H -3.18 -1.06 -1.47
H -2.73 -0.21 0.85
C -2.21 -1.21 -0.98
C 2.43 1.44 0.54
H 2.57 1.29 -1.63
H 3.07 2.84 -0.92
C 3.07 1.76 -0.79
N -1.22 -0.19 -1.37

Rotational constants (GHz): 2.546, 0.634, 0.529